Heats of reaction, computed (gas phase, 298.15 K, ±0.9 kcal/mol)

reaction: type | ΔH (kcal/mol) | Gibbs energy of reaction (kcal/mol) | log10 K
- O=C(Nc1ccccc1)Nc1ncc2c3c(ccc2n1)CSCC3 + O -> Nc1ncc2c3c(ccc2n1)CSCC3 + O=C(O)Nc1ccccc1: hydrolysis of the C(=O)-N bond | 1.6 | -1.2 | 0.9
- O=C(Nc1ccccc1)Nc1ncc2c3c(ccc2n1)CSCC3 + O[N+](=O)[O-] -> O=C(Nc1ccc([N+](=O)[O-])cc1)Nc1ncc2c3c(ccc2n1)CSCC3 + O: nitration of the aromatic ring with nitric acid | -31.9 | -30.1 | 22.0
- O=C(Nc1ccccc1)Nc1ncc2c3c(ccc2n1)CSCC3 + ClCl -> O=C(Nc1ncc2c3c(ccc2n1)CSCC3)Nc1ccccc1Cl + Cl: chlorination of the aromatic ring | -30.2 | -29.2 | 21.4
- O=C(Nc1ccccc1)Nc1ncc2c3c(ccc2n1)CSCC3 + ClCl -> O=C(Nc1ccccc1)Nc1ncc2c3c(ccc2n1)CSCC3Cl + Cl: chlorination of a saturated carbon | -28.9 | -27.8 | 20.4
- O=C(Nc1ccccc1)Nc1ncc2c3c(ccc2n1)CSCC3 + O[N+](=O)[O-] -> O=C(Nc1ccccc1)Nc1nc([N+](=O)[O-])c2c3c(ccc2n1)CSCC3 + O: nitration of the aromatic ring with nitric acid | -22.8 | -21.0 | 15.4
- O=C(Nc1ccccc1)Nc1ncc2c3c(ccc2n1)CSCC3 + ClCl -> O=C(Nc1ccc(Cl)cc1)Nc1ncc2c3c(ccc2n1)CSCC3 + Cl: chlorination of the aromatic ring | -29.4 | -28.7 | 21.0
- O=C(Nc1ccccc1)Nc1ncc2c3c(ccc2n1)CSCC3 + OO -> O=C(Nc1ccccc1)Nc1ncc2c3c(ccc2n1)CS(=O)CC3 + O: oxidation of the sulfur atom with hydrogen peroxide | -53.2 | -51.6 | 37.8
- O=C(Nc1ccccc1)Nc1ncc2c3c(ccc2n1)CSCC3 + ClCl -> O=C(Nc1ccccc1)Nc1ncc2c3c(ccc2n1)C(Cl)SCC3 + Cl: chlorination of a saturated carbon | -28.0 | -27.3 | 20.0
- O=C(Nc1ccccc1)c1c[nH]cn1 + O -> Nc1ccccc1 + O=C(O)c1c[nH]cn1: hydrolysis of the C(=O)-N bond | 6.0 | 4.4 | -3.2
- O=C(Nc1ccccc1)c1c[nH]cn1 + ClCl -> O=C(Nc1ccccc1)c1nc[nH]c1Cl + Cl: chlorination of the aromatic ring | -24.0 | -23.4 | 17.2
- O=C(Nc1ccccc1)c1c[nH]cn1 + ClCl -> O=C(Nc1ccccc1Cl)c1c[nH]cn1 + Cl: chlorination of the aromatic ring | -29.8 | -29.1 | 21.3
- O=C(Nc1ccccc1)c1c[nH]cn1 + O[N+](=O)[O-] -> O=C(Nc1cccc([N+](=O)[O-])c1)c1c[nH]cn1 + O: nitration of the aromatic ring with nitric acid | -31.1 | -29.5 | 21.6
- O=C(Nc1ccccc1)c1c[nH]cn1 + O[N+](=O)[O-] -> O=C(Nc1ccccc1[N+](=O)[O-])c1c[nH]cn1 + O: nitration of the aromatic ring with nitric acid | -29.2 | -27.3 | 20.0
- O=C(Nc1ccccc1)c1c[nH]cn1 + C -> Cc1c[nH]cn1 + O=CNc1ccccc1: exchange of groups with methane | 13.1 | 10.2 | -7.5
- O=C(Nc1ccccc1)c1c[nH]nn1 + ClCl -> O=C(Nc1ccccc1Cl)c1c[nH]nn1 + Cl: chlorination of the aromatic ring | -29.6 | -28.8 | 21.1
- O=C(Nc1ccccc1)c1c[nH]nn1 + O -> Nc1ccccc1 + O=C(O)c1c[nH]nn1: hydrolysis of the C(=O)-N bond | 6.8 | 5.2 | -3.8
- O=C(Nc1ccccc1)c1c[nH]nn1 + O[N+](=O)[O-] -> O=C(Nc1ccccc1)c1nn[nH]c1[N+](=O)[O-] + O: nitration of the aromatic ring with nitric acid | -15.9 | -14.3 | 10.5
- O=C(Nc1ccccc1)c1c[nH]nn1 + ClCl -> O=C(Nc1ccccc1)c1nn[nH]c1Cl + Cl: chlorination of the aromatic ring | -22.8 | -22.2 | 16.3
- O=C(Nc1ccccc1)c1c[nH]nn1 + C -> Cc1c[nH]nn1 + O=CNc1ccccc1: exchange of groups with methane | 11.1 | 8.0 | -5.9
- O=C(Nc1ccccc1)c1c[nH]nn1 + O[N+](=O)[O-] -> O=C(Nc1cccc([N+](=O)[O-])c1)c1c[nH]nn1 + O: nitration of the aromatic ring with nitric acid | -30.4 | -28.9 | 21.2